Proton affinities, computed (isolated molecules, 298.15 K, from a machine-learned potential, ±2 kJ/mol)

NC(=O)Cc1cccc(ON=O)c1:

ion formed: atom; proton affinity (kJ/mol)
- NC(=[OH+])Cc1cccc(ON=O)c1: O; 889

COC1CCC1c1ccc(Cl)cc1:

- C[OH+]C1CCC1c1ccc(Cl)cc1: O; 832

C#CCC(C)COC:

- C#CCC(C)C[OH+]C: O; 853